Tautomeric equilibria (computed, gas phase, 298.15 K, machine-learned potential, ±0.4 kcal/mol):

tautomer A	tautomer B	ΔH (A to B) (kcal/mol)	ΔG (A to B) (kcal/mol)
ONCc1c[nH]cn1	ONCc1cnc[nH]1	-0.8	-0.4
OC=CCC1CCC1	O=CCCC1CCC1	-8.6	-8.6
C=CN1CC(N)C=C1O	C=CN1CC(N)CC1=O	-26.0	-25.5